## Conformers of C1CC[C@H]2[C@H]3CNCC[C@@H]3CCCS[C@@H]2CC1, calculated (gas phase, atoms numbered as in the SMILES, hydrogens last, from a machine-learned potential, ±0.4 kJ/mol)

{"conformer": "1", "shape": "C4 on C5 equatorial; C11 on C10 equatorial", "delta_e_kj_per_mol": 0.0}
{"conformer": "2", "shape": "C4 on C5 equatorial; C11 on C10 equatorial", "delta_e_kj_per_mol": 2.9}
{"conformer": "3", "shape": "differs in other angles", "delta_e_kj_per_mol": 20.0}
{"conformer": "4", "shape": "differs in other angles", "delta_e_kj_per_mol": 23.0}
{"conformer": "5", "shape": "differs in other angles", "delta_e_kj_per_mol": 25.4}